## Proton affinities, calculated (gas phase, 298.15 K, ±2 kJ/mol)

### O=C=CC=CB(O)O

| ion formed | atom | proton affinity (kJ/mol) |
| --- | --- | --- |
| O=C=CC=CB(O)[OH2+] | O | 780 |
| OB(O)C=CC=C=[OH+] | O | 673 |

### COCC(O)(C#N)C=O

| ion formed | atom | proton affinity (kJ/mol) |
| --- | --- | --- |
| C[OH+]CC(O)(C#N)C=O | O | 785 |
| COCC(O)(C#[NH+])C=O | N | 781 |
| COCC([OH2+])(C#N)C=O | O | 758 |
| COCC(O)(C#N)C=[OH+] | O | 757 |

### C=CCOc1nnon1

| ion formed | atom | proton affinity (kJ/mol) |
| --- | --- | --- |
| C=CCOc1nno[nH+]1 | N | 781 |
| C=CCOc1non[nH+]1 | N | 778 |
| C=CCOc1n[nH+]on1 | N | 733 |
| C=CC[OH+]c1nnon1 | O | 685 |